**Tautomers, computed (gas phase, 298.15 K, ±1.5 kJ/mol)**

tautomer A	tautomer B	ΔH (A to B) (kJ/mol)	ΔG (A to B) (kJ/mol)
Nc1nc(Br)cs1	N=c1[nH]c(Br)cs1	54.1	52.2
Nc1nc(C=O)cs1	N=c1[nH]c(C=O)cs1	37.6	37.9